Computed electron affinities of radicals (isolated molecules, 298.15 K, ±2 kJ/mol):

| radical | anion | electron affinity (kJ/mol) |
| --- | --- | --- |
| C[CH]C(=O)Nc1cccc(Cl)c1 | C[CH-]C(=O)Nc1cccc(Cl)c1 | 182 |
| CCC(=O)[N]c1cccc(Cl)c1 | CCC(=O)[N-]c1cccc(Cl)c1 | 282 |